Calculated electron affinities of radicals (isolated molecules, 298.15 K, ±3 kJ/mol):

radical: anion, electron affinity (kJ/mol)
[CH2]C(=O)OCOC(=O)c1cccc(C(C)=O)c1: [CH2-]C(=O)OCOC(=O)c1cccc(C(C)=O)c1, 235
[CH2]C(=O)c1cccc(C(=O)OCOC(C)=O)c1: [CH2-]C(=O)c1cccc(C(=O)OCOC(C)=O)c1, 219
[CH2]C(=O)OCOC(=O)c1cccc(C(C)C)c1: [CH2-]C(=O)OCOC(=O)c1cccc(C(C)C)c1, 219
[CH2]C(=O)OCOC(=O)c1cccc(C(F)(F)F)c1: [CH2-]C(=O)OCOC(=O)c1cccc(C(F)(F)F)c1, 226
[CH2]C(=O)OCOC(=O)c1cccc(C(N)=O)c1: [CH2-]C(=O)OCOC(=O)c1cccc(C(N)=O)c1, 257
CC(=O)OCOC(=O)c1cccc(C([NH])=O)c1: CC(=O)OCOC(=O)c1cccc(C([NH-])=O)c1, 317